Computed reaction enthalpies from bond strengths (gas phase, 298.15 K, bond dissociation enthalpies in kJ/mol, from a machine-learned potential, ±2 kJ/mol)

C=CC(=O)OCC(C)(C)C + hydrogen bromide, Br → CC(C)(C)Br + C=CC(=O)OC; broken C-C in C=CC(=O)OCC(C)(C)C 365.0, Br-H in hydrogen bromide, Br 364.7; formed C-Br in CC(C)(C)Br 297.3, C-H in C=CC(=O)OC 414.5; ΔH 729.7 - 711.8 = 17.9 kJ/mol